Enthalpies of homolysis (calculated, gas phase, 298.15 K, machine-learned potential, ±0.5 kcal/mol)

**CC(C)C1CCCN1**

bond: radicals formed | enthalpy of homolysis (kcal/mol)
C-C: methyl radical, [CH3] + C[CH]C1CCCN1 | 88.8
C-C: isopropyl radical, C[CH]C + [CH]1CCCN1 | 80.4
C-H: [CH2]C(C)C1CCCN1 + hydrogen atom, [H] | 101.7
C-H: C[C](C)C1CCCN1 + hydrogen atom, [H] | 97.2
C-H: CC(C)[C]1CCCN1 + hydrogen atom, [H] | 90.5
C-H: CC(C)C1[CH]CCN1 + hydrogen atom, [H] | 97.8
C-H: CC(C)C1C[CH]CN1 + hydrogen atom, [H] | 97.4
C-H: CC(C)C1CC[CH]N1 + hydrogen atom, [H] | 90.7
N-H: CC(C)C1CCC[N]1 + hydrogen atom, [H] | 92.0

**CC(=O)OCCO**

C-C: methyl radical, [CH3] + O=[C]OCCO | 94.6
C-O: acetyl radical, C[C]=O + [O]CCO | 99.8
C-O: CC([O])=O + [CH2]CO | 90.0
C-C: [CH2]OC(C)=O + [CH2]O | 87.2
C-O: [CH2]COC(C)=O + hydroxyl radical, [OH] | 95.8
C-H: [CH2]C(=O)OCCO + hydrogen atom, [H] | 98.6
C-H: CC(=O)O[CH]CO + hydrogen atom, [H] | 99.2
C-H: CC(=O)OC[CH]O + hydrogen atom, [H] | 91.3
O-H: CC(=O)OCC[O] + hydrogen atom, [H] | 106.7

**O=C1OCCC1CCO**

C-C: O=C1[CH]CCO1 + [CH2]CO | 86.8
C-C: [CH2]C1CCOC1=O + [CH2]O | 88.7
C-O: [CH2]CC1CCOC1=O + hydroxyl radical, [OH] | 95.6
C-H: O=C1O[CH]CC1CCO + hydrogen atom, [H] | 97.6
C-H: O=C1OC[CH]C1CCO + hydrogen atom, [H] | 99.3
C-H: O=C1OCC[C]1CCO + hydrogen atom, [H] | 90.5
C-H: O=C1OCCC1[CH]CO + hydrogen atom, [H] | 98.9
C-H: O=C1OCCC1C[CH]O + hydrogen atom, [H] | 92.4
O-H: [O]CCC1CCOC1=O + hydrogen atom, [H] | 105.7

**CCCSCOC(C)=O**

C-C: methyl radical, [CH3] + [CH2]CSCOC(C)=O | 89.9
C-C: ethyl radical, [CH2]C + [CH2]SCOC(C)=O | 83.0
C-S: [CH2]CC + CC(=O)OC[S] | 74.2
C-S: CCC[S] + [CH2]OC(C)=O | 73.0
C-O: [CH2]SCCC + CC([O])=O | 81.0
C-O: CCCSC[O] + acetyl radical, C[C]=O | 97.3
C-C: CCCSCO[C]=O + methyl radical, [CH3] | 94.4
C-H: [CH2]CCSCOC(C)=O + hydrogen atom, [H] | 101.7
C-H: C[CH]CSCOC(C)=O + hydrogen atom, [H] | 98.4
C-H: CC[CH]SCOC(C)=O + hydrogen atom, [H] | 95.0
C-H: CCCS[CH]OC(C)=O + hydrogen atom, [H] | 94.6
C-H: [CH2]C(=O)OCSCCC + hydrogen atom, [H] | 98.5

**C=C(C)C(=O)O**

C-C: C=[C]C(=O)O + methyl radical, [CH3] | 103.9
C-C: C=[C]C + O=[C]O | 102.0
C-O: C=C(C)[C]=O + hydroxyl radical, [OH] | 108.4
C-H: [CH]=C(C)C(=O)O + hydrogen atom, [H] | 112.1
C-H: [CH2]C(=C)C(=O)O + hydrogen atom, [H] | 89.3
O-H: C=C(C)C([O])=O + hydrogen atom, [H] | 109.2

**OCC1NCCCS1**

C-O: hydroxyl radical, [OH] + [CH2]C1NCCCS1 | 95.8
C-C: [CH2]O + [CH]1NCCCS1 | 80.2
O-H: [O]CC1NCCCS1 + hydrogen atom, [H] | 106.8
C-H: O[CH]C1NCCCS1 + hydrogen atom, [H] | 95.5
C-H: OC[C]1NCCCS1 + hydrogen atom, [H] | 91.1
N-H: OCC1[N]CCCS1 + hydrogen atom, [H] | 95.5
C-H: OCC1N[CH]CCS1 + hydrogen atom, [H] | 95.2
C-H: OCC1NC[CH]CS1 + hydrogen atom, [H] | 99.0
C-H: OCC1NCC[CH]S1 + hydrogen atom, [H] | 93.5

**CNc1cncs1**

C-N: methyl radical, [CH3] + [NH]c1cncs1 | 64.9
C-N: C[NH] + [c]1cncs1 | 102.7
C-H: [CH2]Nc1cncs1 + hydrogen atom, [H] | 92.3
N-H: C[N]c1cncs1 + hydrogen atom, [H] | 79.4
C-H: CNc1[c]ncs1 + hydrogen atom, [H] | 114.7
C-H: CNc1cn[c]s1 + hydrogen atom, [H] | 110.5

**OCOc1nn[nH]n1**

C-O: hydroxyl radical, [OH] + [CH2]Oc1nn[nH]n1 | 101.7
C-O: [CH2]O + [O]c1nn[nH]n1 | 77.1
C-O: [O]CO + [c]1nn[nH]n1 | 111.8
O-H: [O]COc1nn[nH]n1 + hydrogen atom, [H] | 108.0
C-H: O[CH]Oc1nn[nH]n1 + hydrogen atom, [H] | 98.2
N-H: OCOC1=N[N]N=N1 + hydrogen atom, [H] | 102.6